**Isomers, calculated (isolated molecules, 298.15 K, machine-learned potential, ±1.1 kJ/mol)**

C11H22NO2P

isomer: enthalpy above the lowest of these (kJ/mol)
CC(C)N1CC[C@H](P(C)C)[C@H](C(=O)O)C1: 1
CC(C)N1CC[C@H](P(C)C)[C@@H](C(=O)O)C1: 0

C11H10F2

FC(F)/C=C\C=C/c1ccccc1: 19
FC(F)/C=C/C=C\c1ccccc1: 10
FC(F)/C=C\C=C\c1ccccc1: 8
FC(F)/C=C/C=C/c1ccccc1: 0

C11H11Cl2F2N3O

O=C(CCl)[C@H]1[C@H](/N=N/c2c[nH]cc2C(F)F)C[C@H]1Cl: 4
O=C(CCl)[C@@H]1[C@H](/N=N/c2c[nH]cc2C(F)F)C[C@H]1Cl: 0

C4H10O2

CC(C)COO: 215
COCCOC: 81
CCOCOC: 41
CCCOCO: 0